## Computed heats of reaction (gas phase, 298.15 K, ±0.03 eV)

| reaction | type | ΔH (eV) | ΔG (eV) | log10 K |
| --- | --- | --- | --- | --- |
| O=CCC(Cl)C(=O)O + methanol (CO) ⇌ COC(=O)C(Cl)CC=O + water (O) | esterification with methanol | -0.247 | -0.193 | 3.3 |
| O=CCC(Cl)C(=O)O + water (O) ⇌ O=C(O)C(Cl)CC(O)O | hydration of the carbonyl group | -0.359 | 0.169 | -2.9 |
| C#CC(C)C=O + water (O) ⇌ C#CC(C)C(O)O | hydration of the carbonyl group | -0.381 | 0.130 | -2.2 |
| C#CC(C)C=O + hydroxylamine (NO) ⇌ C#CC(C)C=NO + water (O) | oxime formation | -0.541 | -0.468 | 7.9 |
| C#CC(C=O)CC(=O)O + water (O) ⇌ C#CC(CC(=O)O)C(O)O | hydration of the carbonyl group | -0.377 | 0.150 | -2.5 |
| C#CC(C=O)CC(=O)O + methanol (CO) ⇌ C#CC(CC(=O)O)C(O)OC | addition of methanol to the carbonyl group | -0.594 | -0.006 | 0.1 |
| C#CC(C=O)CC(C)(C)C + chlorine (ClCl) ⇌ C#CC(C=O)C(Cl)C(C)(C)C + hydrogen chloride (Cl) | chlorination of a saturated carbon | -1.242 | -1.210 | 20.4 |
| C#CC(C=O)CC(C)(C)C + hydrogen peroxide (OO) ⇌ C#CC(CC(C)(C)C)C(=O)O + water (O) | oxidation of the C(=O)-H group with hydrogen peroxide | -3.784 | -3.709 | 62.7 |
| C#CC(C=O)CCC=C + hydrogen peroxide (OO) ⇌ C#CC(CCC=C)C(=O)O + water (O) | oxidation of the C(=O)-H group with hydrogen peroxide | -3.767 | -3.719 | 62.9 |
| C#CC(C=O)CCC=C + chlorine (ClCl) ⇌ C#CC(C=O)C(Cl)CC=C + hydrogen chloride (Cl) | chlorination of a saturated carbon | -1.252 | -1.253 | 21.2 |
| C#CCC(C=O)Cc1ccc(C(F)(F)F)cc1 + chlorine (ClCl) ⇌ C#CCC(Cl)(C=O)Cc1ccc(C(F)(F)F)cc1 + hydrogen chloride (Cl) | chlorination of a saturated carbon | -1.294 | -1.258 | 21.3 |
| C#CCC(C=O)Cc1ccc(C(F)(F)F)cc1 + chlorine (ClCl) ⇌ C#CCC(C=O)Cc1ccc(C(F)(F)F)cc1Cl + hydrogen chloride (Cl) | chlorination of the aromatic ring | -1.250 | -1.218 | 20.6 |